Calculated bond dissociation enthalpy by substituent (gas phase, 298.15 K, from a machine-learned potential, ±0.5 kcal/mol):

substituent	molecule	product	bond dissociation enthalpy (kcal/mol)
methoxycarbonyl	COC(=O)CCCCC1CC1	COC(=O)CC[CH]CC1CC1 + [H]	99.0
isopropyl	CC(C)CCCCC1CC1	CC(C)CC[CH]CC1CC1 + [H]	99.4
hydroxymethyl	OCCCCCC1CC1	OCCC[CH]CC1CC1 + [H]	98.9
ethynyl	C#CCCCCC1CC1	C#CCC[CH]CC1CC1 + [H]	99.1
acetyl	CC(=O)CCCCC1CC1	CC(=O)CC[CH]CC1CC1 + [H]	99.1
carbamoyl	NC(=O)CCCCC1CC1	NC(=O)CC[CH]CC1CC1 + [H]	99.3
phenyl	c1ccc(CCCCC2CC2)cc1	[CH](CCc1ccccc1)CC1CC1 + [H]	98.1
H	CCCCC1CC1	CC[CH]CC1CC1 + [H]	99.3
trifluoromethyl	FC(F)(F)CCCCC1CC1	FC(F)(F)CC[CH]CC1CC1 + [H]	99.3
acetamido	CC(=O)NCCCCC1CC1	CC(=O)NCC[CH]CC1CC1 + [H]	99.0
benzyl	c1ccc(CCCCCC2CC2)cc1	[CH](CCCc1ccccc1)CC1CC1 + [H]	98.5
cyano	N#CCCCCC1CC1	N#CCC[CH]CC1CC1 + [H]	99.6

substituent	molecule	product	bond dissociation enthalpy (kcal/mol)
hydroxymethyl	NC(CF)CCO	N[C](CF)CCO + [H]	92.1
cyclopropyl	NC(CF)CC1CC1	N[C](CF)CC1CC1 + [H]	90.9
mercapto	NC(CF)CS	N[C](CF)CS + [H]	89.2
amino	NCC(N)CF	NC[C](N)CF + [H]	90.0
aminomethyl	NCCC(N)CF	NCC[C](N)CF + [H]	90.5
methylsulfonyl	CS(=O)(=O)CC(N)CF	CS(=O)(=O)C[C](N)CF + [H]	89.5
acetamido	CC(=O)NCC(N)CF	CC(=O)NC[C](N)CF + [H]	88.9
H	CC(N)CF	C[C](N)CF + [H]	91.2
ethynyl	C#CCC(N)CF	C#CC[C](N)CF + [H]	91.8
bromo	NC(CF)CBr	N[C](CF)CBr + [H]	86.3
carboxy	NC(CF)CC(=O)O	N[C](CF)CC(=O)O + [H]	91.5
methoxy	COCC(N)CF	COC[C](N)CF + [H]	90.5

substituent	molecule	product	bond dissociation enthalpy (kcal/mol)
isopropyl	CC(C)CC(=O)C(=O)CS	CC(C)CC(=O)C(=O)[CH]S + [H]	79.4
4-fluorophenyl	O=C(CS)C(=O)Cc1ccc(F)cc1	O=C([CH]S)C(=O)Cc1ccc(F)cc1 + [H]	79.5
2-oxopropyl	CC(=O)CCC(=O)C(=O)CS	CC(=O)CCC(=O)C(=O)[CH]S + [H]	79.7
H	CC(=O)C(=O)CS	CC(=O)C(=O)[CH]S + [H]	79.3
dimethylphosphino	CP(C)CC(=O)C(=O)CS	CP(C)CC(=O)C(=O)[CH]S + [H]	79.0
ethyl	CCCC(=O)C(=O)CS	CCCC(=O)C(=O)[CH]S + [H]	79.4